# Dissociation curves, calculated (isolated molecules, molecules kept rigid in the shapes that they have in contact, zero with the same shapes far apart, machine-learned potential, ±0.1 kcal/mol)

## c1cc[nH+]cc1 (pyridinium) and BrBr (bromine), H···Br

| distance (Å) | interaction energy (kcal/mol) |
| --- | --- |
| 2.04 | -3.7 |
| 2.24 | -6.6 |
| 2.44 | -7.2 |
| 2.64 | -6.8 |
| 2.84 | -6.1 |
| 3.14 | -4.9 |
| 3.44 | -3.8 |
| 3.94 | -2.5 |
| 4.44 | -1.8 |
| 5.44 | -0.9 |
| 6.44 | -0.4 |
| 8.44 | -0.2 |

## C[S@@](=O)C#[N+][O-] and C1CCOC1 (tetrahydrofuran), S···O

| distance (Å) | interaction energy (kcal/mol) |
| --- | --- |
| 2.49 | -4.0 |
| 2.69 | -7.0 |
| 2.89 | -7.7 |
| 3.09 | -7.3 |
| 3.29 | -6.5 |
| 3.59 | -5.1 |
| 3.89 | -3.9 |
| 4.39 | -2.5 |
| 4.89 | -1.7 |
| 5.89 | -0.8 |
| 6.89 | -0.5 |
| 8.89 | -0.2 |

## C#CC/C=N/C and CC (ethane), C···C

| distance (Å) | interaction energy (kcal/mol) |
| --- | --- |
| 3.22 | -1.3 |
| 3.42 | -2.4 |
| 3.62 | -2.6 |
| 3.82 | -2.4 |
| 4.02 | -2.1 |
| 4.32 | -1.6 |
| 4.62 | -1.2 |
| 5.12 | -0.7 |
| 5.62 | -0.4 |
| 6.62 | -0.2 |
| 7.62 | -0.1 |
| 9.62 | 0.0 |